## Computed tautomers (gas phase, 298.15 K, from a machine-learned potential, ±0.018 eV)

| tautomer A | tautomer B | ΔH (A to B) (eV) | ΔG (A to B) (eV) | B at equilibrium (%) |
| --- | --- | --- | --- | --- |
| OC=COC(O)=NCO | O=CCOC(=O)NCO | -1.098 | -1.117 | >99 |
| O=CCOC(O)=NCO | O=CCOC(=O)NCO | -0.837 | -0.828 | >99 |
| O=C(NCO)OC=CO | O=CCOC(=O)NCO | -0.292 | -0.257 | >99 |
| O=CCOC(O)=NCS | O=CCOC(=O)NCS | -0.851 | -0.844 | >99 |
| O=C(NCS)OC=CO | O=CCOC(=O)NCS | -0.297 | -0.288 | >99 |
| OC=COC(O)=NCS | O=CCOC(=O)NCS | -1.123 | -1.148 | >99 |
| C=C(O)CCOC(=O)O | CC(=O)CCOC(=O)O | -0.493 | -0.537 | >99 |
| CC(O)=CCOC(=O)O | CC(=O)CCOC(=O)O | -0.447 | -0.480 | >99 |
| CC(O)=COC(=O)O | CC(=O)COC(=O)O | -0.364 | -0.378 | >99 |
| C=C(O)COC(=O)O | CC(=O)COC(=O)O | -0.414 | -0.465 | >99 |
| C=C(O)OCOC(=O)O | CC(=O)OCOC(=O)O | -1.086 | -1.155 | >99 |
| O=C(O)OC=[N+]([O-])O | O=C(O)OC[N+](=O)[O-] | -0.751 | -0.726 | >99 |